## Conformers (computed, isolated molecules, atoms numbered as in the SMILES, hydrogens last, ±0.4 kJ/mol)

### O=C(c1nccs1)N1CC[C@H]2CC[C@H]21

conformer: shape | ΔE (kJ/mol)
- 1: O1-C2-C3-N4 -178°; O1-C2-N8-C9 3° | 0.0
- 2: O1-C2-C3-N4 175°; O1-C2-N8-C9 -176° | 2.6
- 3: O1-C2-C3-N4 -174°; O1-C2-N8-C9 -178° | 7.3

### O=C(c1nccs1)N1CC[C@H]2CC[C@@H]21

- 1: O1-C2-C3-N4 -170°; O1-C2-N8-C9 11° | 0.0
- 2: O1-C2-C3-N4 -175°; O1-C2-N8-C9 -160° | 5.9